# Calculated conformers (gas phase, atoms numbered as in the SMILES, hydrogens last, ±0.004 eV)

## C=C/C=C\OCC(=C)C=C

conformer	shape	relative energy (eV)
1	C1-C2-C3-C4 -178°; C3-C4-O5-C6 -167°; C4-O5-C6-C7 -175°; O5-C6-C7-C8 2°; C6-C7-C9-C10 0°	0.000
2	C1-C2-C3-C4 -179°; C3-C4-O5-C6 -166°; C4-O5-C6-C7 180°; O5-C6-C7-C8 116°; C6-C7-C9-C10 2°	0.013
3	C1-C2-C3-C4 179°; C3-C4-O5-C6 180°; C4-O5-C6-C7 -177°; O5-C6-C7-C8 -116°; C6-C7-C9-C10 -3°	0.013
4	C1-C2-C3-C4 179°; C3-C4-O5-C6 173°; C4-O5-C6-C7 -68°; O5-C6-C7-C8 126°; C6-C7-C9-C10 -144°	0.077

## COC(=O)/C=C/c1cccc(-c2cccs2)c1

conformer	shape	relative energy (eV)
1	C1-O2-C3-O4 0°; O2-C3-C5-C6 -180°; C5-C6-C7-C8 179°; C10-C11-C12-C13 26°	0.000
2	C1-O2-C3-O4 0°; O2-C3-C5-C6 177°; C5-C6-C7-C8 -9°; C10-C11-C12-C13 154°	0.002
3	C1-O2-C3-O4 0°; O2-C3-C5-C6 -178°; C5-C6-C7-C8 -171°; C10-C11-C12-C13 154°	0.004
4	C1-O2-C3-O4 0°; O2-C3-C5-C6 178°; C5-C6-C7-C8 -11°; C10-C11-C12-C13 -26°	0.006
5	C1-O2-C3-O4 0°; O2-C3-C5-C6 -1°; C5-C6-C7-C8 -12°; C10-C11-C12-C13 153°	0.032

## COC(=O)/C=C\c1cccc(-c2cccs2)c1

conformer	shape	relative energy (eV)
1	C1-O2-C3-O4 1°; O2-C3-C5-C6 175°; C5-C6-C7-C8 -154°; C10-C11-C12-C13 153°	0.000
2	C1-O2-C3-O4 0°; O2-C3-C5-C6 -177°; C5-C6-C7-C8 -24°; C10-C11-C12-C13 -30°	0.035
3	C1-O2-C3-O4 0°; O2-C3-C5-C6 178°; C5-C6-C7-C8 30°; C10-C11-C12-C13 29°	0.036
4	C1-O2-C3-O4 3°; O2-C3-C5-C6 35°; C5-C6-C7-C8 -144°; C10-C11-C12-C13 -28°	0.038
5	C1-O2-C3-O4 0°; O2-C3-C5-C6 -179°; C5-C6-C7-C8 -30°; C10-C11-C12-C13 -150°	0.043

## N#CN1C[C@H](Cl)CC1=O

conformer	shape	relative energy (eV)
1	differs in other angles	0.000
2	differs in other angles	0.013

## CC(=O)N[C@H]1C[C@H]1/C=C\c1ccc(C#N)cc1

conformer	shape	relative energy (eV)
1	C1-C2-N4-C5 -176°; C2-N4-C5-C6 -153°; C6-C7-C8-C9 -167°; C8-C9-C10-C11 -41°	0.000
2	C1-C2-N4-C5 169°; C2-N4-C5-C6 163°; C6-C7-C8-C9 130°; C8-C9-C10-C11 -160°	0.094
3	C1-C2-N4-C5 10°; C2-N4-C5-C6 -153°; C6-C7-C8-C9 -152°; C8-C9-C10-C11 140°	0.117
4	C1-C2-N4-C5 11°; C2-N4-C5-C6 -153°; C6-C7-C8-C9 -154°; C8-C9-C10-C11 -38°	0.117

## CC(=O)CCC[C@H](Br)B(O)O

conformer	shape	relative energy (eV)
1	C1-C2-C4-C5 -95°; C2-C4-C5-C6 -53°; C4-C5-C6-C7 -59°; C5-C6-C7-Br8 -79°; C6-C7-B9-O10 -67°; hydrogen bond O10-H···O3 2.04 Å	0.000
2	C1-C2-C4-C5 -71°; C2-C4-C5-C6 -53°; C4-C5-C6-C7 -52°; C5-C6-C7-Br8 -56°; C6-C7-B9-O10 135°	0.009
3	C1-C2-C4-C5 56°; C2-C4-C5-C6 61°; C4-C5-C6-C7 -177°; C5-C6-C7-Br8 70°; C6-C7-B9-O10 -60°	0.143
4	C1-C2-C4-C5 -119°; C2-C4-C5-C6 178°; C4-C5-C6-C7 67°; C5-C6-C7-Br8 -177°; C6-C7-B9-O10 -152°	0.294